Geometry, computed (isolated molecules, Å, at the energy minimum):

CN(c1ccncn1)[C@@H]1CC[C@H]2OCc3[nH]ncc3[C@H]2C1, C15H19N5O:

40
C15H19N5O
C 1.27 2.66 -1.40
N 1.09 1.22 -1.32
C 2.12 0.42 -1.70
C 3.24 0.93 -2.39
C 4.22 0.02 -2.74
N 4.15 -1.29 -2.47
C 3.06 -1.66 -1.81
N 2.05 -0.89 -1.41
C 0.01 0.68 -0.50
C -1.36 1.23 -0.88
C -2.44 0.52 -0.07
C -2.21 0.72 1.43
O -3.21 0.08 2.22
C -3.33 -1.32 2.03
C -1.97 -1.94 1.96
N -1.64 -3.25 1.91
N -0.31 -3.44 1.78
C 0.20 -2.22 1.74
C -0.80 -1.23 1.86
C -0.80 0.27 1.87
C 0.28 0.90 0.99
H 1.33 2.99 -2.44
H 0.42 3.15 -0.94
H 2.18 2.98 -0.88
H 3.35 1.97 -2.64
H 5.10 0.36 -3.28
H 2.97 -2.71 -1.57
H 0.01 -0.39 -0.69
H -1.53 1.09 -1.95
H -1.41 2.31 -0.68
H -3.43 0.91 -0.32
H -2.42 -0.54 -0.31
H -2.33 1.78 1.67
H -3.90 -1.55 1.13
H -3.90 -1.69 2.89
H -2.24 -4.05 1.97
H 1.27 -2.09 1.61
H -0.66 0.62 2.89
H 1.25 0.48 1.25
H 0.32 1.97 1.19

Rotational constants (GHz): 0.584, 0.212, 0.167

CN(c1ccnnc1)[C@@H](NN)B(O)O, C6H12BN5O2:

26
C6H12BN5O2
C -0.65 2.02 0.50
N 0.02 0.81 0.08
C 0.36 -0.10 1.05
C 0.23 0.15 2.41
C 0.59 -0.87 3.29
N 1.05 -2.06 2.93
N 1.20 -2.30 1.62
C 0.88 -1.37 0.73
C -0.22 0.34 -1.29
N 1.03 0.11 -1.98
N 1.75 1.29 -2.32
B -1.18 -0.94 -1.36
O -2.21 -0.97 -0.47
O -0.94 -1.85 -2.34
H -0.03 2.56 1.22
H -0.79 2.66 -0.36
H -1.62 1.82 0.96
H -0.16 1.07 2.80
H 0.50 -0.72 4.36
H 1.09 -1.64 -0.30
H -0.78 1.16 -1.77
H 0.87 -0.42 -2.82
H 1.10 2.04 -2.56
H 2.25 1.58 -1.49
H -2.77 -1.74 -0.51
H -1.54 -2.60 -2.37

Rotational constants (GHz): 0.950, 0.531, 0.476